# Calculated electron affinities of radicals (gas phase, 298.15 K, from a machine-learned potential, ±0.5 kcal/mol)

| radical | anion | electron affinity (kcal/mol) |
| --- | --- | --- |
| N#C[CH]N(C(=O)O)c1cccs1 | N#C[CH-]N(C(=O)O)c1cccs1 | 47.2 |